Computed reaction thermochemistry (isolated molecules, 298.15 K, ±0.6 kcal/mol)

reaction,type,ΔH (kcal/mol)
Cc1ccc(-c2ncccc2F)cc1 + O[N+](=O)[O-] = Cc1ccc(-c2ncccc2F)c([N+](=O)[O-])c1 + O,nitration of the aromatic ring with nitric acid,-27.2
Cc1ccc(-c2ncccc2F)cc1 + O[N+](=O)[O-] = Cc1ccc(-c2ncccc2F)cc1[N+](=O)[O-] + O,nitration of the aromatic ring with nitric acid,-28.8
Cc1ccc(-c2ncccc2F)cc1 + ClCl = Cc1ccc(-c2ncc(Cl)cc2F)cc1 + Cl,chlorination of the aromatic ring,-28.0
Cc1ccc(-c2ncccc2F)cc1 + ClCl = Fc1cccnc1-c1ccc(CCl)cc1 + Cl,chlorination of a saturated carbon,-27.1
Cc1cccnc1 + O[N+](=O)[O-] = Cc1ccc([N+](=O)[O-])nc1 + O,nitration of the aromatic ring with nitric acid,-29.2
Cc1cccnc1 + ClCl = Cc1cncc(Cl)c1 + Cl,chlorination of the aromatic ring,-28.8
Cc1cccnc1 + O[N+](=O)[O-] = Cc1cncc([N+](=O)[O-])c1 + O,nitration of the aromatic ring with nitric acid,-28.7
Cc1cccnc1 + ClCl = ClCc1cccnc1 + Cl,chlorination of a saturated carbon,-26.6
Cc1cccnc1C=O + C = C=O + Cc1cccnc1C,exchange of groups with methane,10.1
Cc1cccnc1C=O + ClCl = Cc1ccc(Cl)nc1C=O + Cl,chlorination of the aromatic ring,-30.2
Cc1cccnc1C=O + ClCl = Cc1cc(Cl)cnc1C=O + Cl,chlorination of the aromatic ring,-28.5
Cc1cccnc1C=O + O = Cc1cccnc1C(O)O,hydration of the carbonyl group,-7.0
Cc1cccnc1CF + ClCl = FCc1ncccc1CCl + Cl,chlorination of a saturated carbon,-26.6
Cc1cccnc1CF + ClCl = Cc1cccnc1C(F)Cl + Cl,chlorination of a saturated carbon,-30.4
Cc1cccnc1CF + ClCl = Cc1cc(Cl)cnc1CF + Cl,chlorination of the aromatic ring,-28.6
Cc1cccnc1CF + ClCl = Cc1c(Cl)ccnc1CF + Cl,chlorination of the aromatic ring,-29.1
Cc1cccnc1F + O[N+](=O)[O-] = Cc1ccc([N+](=O)[O-])nc1F + O,nitration of the aromatic ring with nitric acid,-27.6
Cc1cccnc1F + ClCl = Cc1c(Cl)ccnc1F + Cl,chlorination of the aromatic ring,-28.8
Cc1cccnc1F + O[N+](=O)[O-] = Cc1cc([N+](=O)[O-])cnc1F + O,nitration of the aromatic ring with nitric acid,-27.9
Cc1cccnc1F + ClCl = Cc1cc(Cl)cnc1F + Cl,chlorination of the aromatic ring,-27.7
Cc1cccnc1N=[N+]=[N-] + ClCl = Cc1c(Cl)ccnc1N=[N+]=[N-] + Cl,chlorination of the aromatic ring,-28.9
Cc1cccnc1N=[N+]=[N-] + C#C = Cc1cccnc1-n1ccnn1,addition of acetylene to the azide,-59.7
Cc1cccnc1N=[N+]=[N-] + [H][H] = Cc1cccnc1N + N#N,reduction of the azide with hydrogen,-79.2
Cc1cccnc1N=[N+]=[N-] + O[N+](=O)[O-] = Cc1c([N+](=O)[O-])ccnc1N=[N+]=[N-] + O,nitration of the aromatic ring with nitric acid,-25.1
Cc1cccnc1S + ClCl = Sc1ncccc1CCl + Cl,chlorination of a saturated carbon,-25.6
Cc1cccnc1S + ClCl = Cc1ccc(Cl)nc1S + Cl,chlorination of the aromatic ring,-30.5
Cc1cccnc1S + ClCl = Cc1cc(Cl)cnc1S + Cl,chlorination of the aromatic ring,-28.3
Cc1cccnc1S + O[N+](=O)[O-] = Cc1ccc([N+](=O)[O-])nc1S + O,nitration of the aromatic ring with nitric acid,-28.8
Cc1cccnc1[N+](=O)[O-] + ClCl = Cc1c(Cl)ccnc1[N+](=O)[O-] + Cl,chlorination of the aromatic ring,-28.0
Cc1cccnc1[N+](=O)[O-] + ClCl = Cc1cc(Cl)cnc1[N+](=O)[O-] + Cl,chlorination of the aromatic ring,-27.6
Cc1cccnc1[N+](=O)[O-] + O[N+](=O)[O-] = Cc1ccc([N+](=O)[O-])nc1[N+](=O)[O-] + O,nitration of the aromatic ring with nitric acid,-26.0
Cc1cccnc1[N+](=O)[O-] + ClCl = O=[N+]([O-])c1ncccc1CCl + Cl,chlorination of a saturated carbon,-24.7
Cc1ncccc1Br + ClCl = Cc1nccc(Cl)c1Br + Cl,chlorination of the aromatic ring,-27.4
Cc1ncccc1Br + Cl = Cc1ncccc1Cl + Br,exchange of bromine for chlorine,1.1
Cc1ncccc1Br + ClCl = Cc1nc(Cl)ccc1Br + Cl,chlorination of the aromatic ring,-30.3
Cc1ncccc1Br + O[N+](=O)[O-] = Cc1ncc([N+](=O)[O-])cc1Br + O,nitration of the aromatic ring with nitric acid,-27.5
Cc1ncccc1C(C)(C)C + ClCl = CC(C)(C)c1cccnc1CCl + Cl,chlorination of a saturated carbon,-26.7
Cc1ncccc1C(C)(C)C + C = CC + Cc1ncccc1C(C)C,exchange of groups with methane,-0.2
Cc1ncccc1C(C)(C)C + ClCl = Cc1nc(Cl)ccc1C(C)(C)C + Cl,chlorination of the aromatic ring,-31.4
Cc1ncccc1C(C)(C)C + O[N+](=O)[O-] = Cc1ncc([N+](=O)[O-])cc1C(C)(C)C + O,nitration of the aromatic ring with nitric acid,-29.9
Cc1ncccc1CO + ClCl = Cc1nc(Cl)ccc1CO + Cl,chlorination of the aromatic ring,-30.9
Cc1ncccc1CO = Cc1ncccc1C=O + [H][H],loss of hydrogen from the alcohol,15.3
Cc1ncccc1CO + ClCl = Cc1ncc(Cl)cc1CO + Cl,chlorination of the aromatic ring,-28.7
Cc1ncccc1CO + ClCl = OCc1cccnc1CCl + Cl,chlorination of a saturated carbon,-27.5
Cc1ncccc1F + ClCl = Cc1nc(Cl)ccc1F + Cl,chlorination of the aromatic ring,-30.0
Cc1ncccc1F + O[N+](=O)[O-] = Cc1nccc([N+](=O)[O-])c1F + O,nitration of the aromatic ring with nitric acid,-21.6
Cc1ncccc1F + ClCl = Cc1ncc(Cl)cc1F + Cl,chlorination of the aromatic ring,-27.9
Cc1ncccc1F + ClCl = Fc1cccnc1CCl + Cl,chlorination of a saturated carbon,-25.4